**Conformers (computed, gas phase, atoms numbered as in the SMILES, hydrogens last, ±0.004 eV)**

CCc1ncc(C(=O)Nc2c[nH]c(P(C)C)n2)s1:

conformer: shape | relative energy (eV)
- 1: C1-C2-C3-N4 -83°; C5-C6-C7-O8 171°; C6-C7-N9-C10 -180°; C7-N9-C10-C11 -2°; N12-C13-P14-C15 127° | 0.000
- 2: C1-C2-C3-N4 63°; C5-C6-C7-O8 170°; C6-C7-N9-C10 180°; C7-N9-C10-C11 -3°; N12-C13-P14-C15 -132° | 0.000
- 3: C1-C2-C3-N4 -81°; C5-C6-C7-O8 5°; C6-C7-N9-C10 -179°; C7-N9-C10-C11 1°; N12-C13-P14-C15 129° | 0.013
- 4: C1-C2-C3-N4 -74°; C5-C6-C7-O8 7°; C6-C7-N9-C10 179°; C7-N9-C10-C11 2°; N12-C13-P14-C15 -127° | 0.013
- 5: C1-C2-C3-N4 -59°; C5-C6-C7-O8 4°; C6-C7-N9-C10 -180°; C7-N9-C10-C11 0°; N12-C13-P14-C15 -131° | 0.014

N[C@H]1NCC[C@H]1/C=N/O:

- 1: H10-N1-C2-N3 53°; C5-C6-C7-N8 -130°; C7-N8-O9-H20 -179° | 0.000
- 2: H10-N1-C2-N3 -56°; C5-C6-C7-N8 25°; C7-N8-O9-H20 177° | 0.014
- 3: H10-N1-C2-N3 57°; C5-C6-C7-N8 -5°; C7-N8-O9-H20 -179° | 0.033
- 4: H10-N1-C2-N3 65°; C5-C6-C7-N8 -117°; C7-N8-O9-H20 180° | 0.036
- 5: H10-N1-C2-N3 -74°; C5-C6-C7-N8 4°; C7-N8-O9-H20 179° | 0.041

N[C@H]1NCC[C@H]1/C=N\O:

- 1: H10-N1-C2-N3 -48°; C5-C6-C7-N8 -76°; C7-N8-O9-H20 -178° | 0.000
- 2: H10-N1-C2-N3 65°; C5-C6-C7-N8 -171°; C7-N8-O9-H20 177° | 0.008
- 3: H10-N1-C2-N3 57°; C5-C6-C7-N8 -79°; C7-N8-O9-H20 -178° | 0.012
- 4: H10-N1-C2-N3 60°; C5-C6-C7-N8 59°; C7-N8-O9-H20 -177° | 0.025
- 5: H10-N1-C2-N3 -179°; C5-C6-C7-N8 -77°; C7-N8-O9-H20 -178° | 0.051

N[C@H]1NCC[C@@H]1/C=N/O:

- 1: H10-N1-C2-N3 73°; C5-C6-C7-N8 6°; C7-N8-O9-H20 -179° | 0.000
- 2: H10-N1-C2-N3 76°; C5-C6-C7-N8 134°; C7-N8-O9-H20 178° | 0.012
- 3: H10-N1-C2-N3 74°; C5-C6-C7-N8 8°; C7-N8-O9-H20 180° | 0.012
- 4: H10-N1-C2-N3 -173°; C5-C6-C7-N8 123°; C7-N8-O9-H20 180° | 0.047

N[C@H]1NCC[C@@H]1/C=N\O:

- 1: H10-N1-C2-N3 -164°; C5-C6-C7-N8 156°; C7-N8-O9-H20 -176°; hydrogen bond N1-H···O9 2.28 Å | 0.000
- 2: H10-N1-C2-N3 -49°; C5-C6-C7-N8 65°; C7-N8-O9-H20 179° | 0.005
- 3: H10-N1-C2-N3 174°; C5-C6-C7-N8 171°; C7-N8-O9-H20 -178° | 0.028
- 4: H10-N1-C2-N3 -61°; C5-C6-C7-N8 -64°; C7-N8-O9-H20 180° | 0.039
- 5: H10-N1-C2-N3 60°; C5-C6-C7-N8 -54°; C7-N8-O9-H20 -179° | 0.076

O=C(Nc1ccc2ccccc2c1)n1ccc(C(=O)C(F)(F)F)n1:

- 1: O1-C2-N3-C4 1°; C2-N3-C4-C5 178°; O1-C2-N14-C15 0°; C16-C17-C18-O19 0°; C17-C18-C20-F21 -180°; hydrogen bond N3-H···N24 2.12 Å | 0.000
- 2: O1-C2-N3-C4 0°; C2-N3-C4-C5 0°; O1-C2-N14-C15 0°; C16-C17-C18-O19 0°; C17-C18-C20-F21 -180°; hydrogen bond N3-H···N24 2.11 Å | 0.026
- 3: O1-C2-N3-C4 0°; C2-N3-C4-C5 180°; O1-C2-N14-C15 0°; C16-C17-C18-O19 180°; C17-C18-C20-F21 -59°; hydrogen bond N3-H···N24 2.11 Å | 0.068
- 4: O1-C2-N3-C4 0°; C2-N3-C4-C5 0°; O1-C2-N14-C15 0°; C16-C17-C18-O19 180°; C17-C18-C20-F21 -59°; hydrogen bond N3-H···N24 2.10 Å | 0.094